Relaxed molecules, computed positions (bohr). Atoms in no particular order

19
C4H6BF3N2O3
O -3.587 0.398 -4.050
N 2.514 -1.867 -1.306
C 0.457 -0.010 -1.467
H -0.206 -4.402 -3.022
H -1.422 -1.531 1.788
O 1.251 1.133 2.808
C 0.552 1.414 5.231
H 3.675 -1.420 0.148
B -1.718 -1.151 -3.266
F 2.519 2.227 6.521
H -4.835 -0.451 -5.058
F -0.236 -0.759 6.255
C 1.326 2.467 -2.394
H 3.578 -1.798 -2.893
O -1.661 -3.640 -3.819
N 2.071 4.355 -3.206
C -0.716 0.293 1.140
F -1.333 3.067 5.496
H -2.233 1.678 1.091

SMILES: N#C[C@@](N)(COC(F)(F)F)B(O)O

17
C5H6N2O4
H -0.737 -1.069 3.773
O 2.297 3.298 -5.136
H -1.272 -7.313 1.710
C 0.250 3.248 1.076
C -0.797 0.733 0.133
H 2.347 5.986 -0.921
O -2.337 -4.124 -0.987
N 1.475 4.299 -0.945
O 0.034 4.105 3.175
H 1.998 -1.602 1.974
N 0.278 0.562 -2.373
C 1.436 2.754 -3.104
O -0.541 -5.815 2.454
H -0.402 -0.639 -3.676
C -0.052 -1.423 1.863
H -2.855 0.879 0.063
C -1.117 -3.881 0.920

SMILES: O=C(O)C[C@@H]1NC(=O)NC1=O

24
C12H11F
H -2.943 0.712 3.134
C 0.452 3.192 7.890
C -1.313 1.406 4.148
C -2.437 -4.179 -9.404
H -4.407 -4.328 -8.883
C -0.732 -3.220 -7.796
C -0.234 -0.478 -1.165
C 1.073 1.388 3.001
C -1.348 -2.324 -5.289
H -2.202 -0.596 -0.603
H 4.986 2.300 3.537
C -1.638 2.303 6.586
H -3.311 -2.443 -4.708
C 2.839 3.210 6.836
H 3.455 0.536 -0.208
H 2.334 -1.250 -4.256
H 1.234 -3.092 -8.365
C 0.373 -1.366 -3.670
H -1.900 -4.830 -11.262
C 1.508 0.457 0.437
H -3.470 2.323 7.484
H 4.422 3.914 7.915
F 0.139 4.060 10.255
C 3.127 2.302 4.389

SMILES: C=C/C=C/C=C/c1ccc(F)cc1

22
C9H9FN2S
C -1.155 -4.021 -4.108
H -1.909 0.081 4.117
H 3.258 2.352 6.480
C 1.236 -3.798 -3.076
S 0.767 2.777 6.470
H 3.215 4.192 2.235
N 2.907 2.807 0.949
C 0.041 0.686 3.861
N -2.968 5.608 0.808
C -1.539 3.963 0.989
H 3.145 3.569 -0.790
H -4.923 -2.601 -4.375
C -2.599 -0.419 -1.823
C -0.212 -0.142 -0.746
C -3.088 -2.368 -3.516
H 2.693 -5.128 -3.595
H 1.253 -0.969 3.947
C 1.696 -1.846 -1.384
F -1.609 -5.902 -5.744
C 0.329 1.885 1.223
H 3.551 -1.626 -0.560
H -4.090 0.901 -1.363

SMILES: N#C[C@@](N)(CS)c1ccc(F)cc1